Calculated geometry and vibrations (isolated molecules, Å, at the energy minimum)

O=C(/C=C/c1ccc(Cl)cc1)Cc1cccs1, C14H11ClOS:

28
O=C(/C=C/c1ccc(Cl)cc1)Cc1cccs1
C -1.17 0.91 3.33
C 0.12 -0.80 4.23
C 0.71 -1.44 -1.68
H 1.47 -3.41 -2.12
H 1.50 2.56 1.94
C 0.04 -0.31 -2.16
H -2.02 -0.76 4.52
C -0.17 2.31 0.64
H -0.48 -1.40 -5.36
C 0.21 1.07 -0.09
C 0.96 -2.53 -2.50
C -0.14 -1.40 -4.33
O -0.91 3.15 0.17
C -1.14 -0.29 4.09
H -0.87 1.62 -1.77
C 0.42 2.47 2.03
H 0.42 -1.68 4.76
H -2.07 1.46 3.10
H -0.91 0.55 -3.88
S 1.27 0.18 3.44
C 0.07 1.29 2.90
Cl 0.83 -3.86 -4.84
C -0.38 -0.32 -3.49
C 0.53 -2.50 -3.82
H 0.84 0.37 0.43
H 0.04 3.39 2.45
H 1.04 -1.48 -0.65
C -0.24 0.86 -1.33

Vibrational wavenumbers, cm⁻¹: 16, 20, 28, 48, 62, 85, 121, 170, 201, 212, 268, 291, 338, 353, 413, 415, 483, 489, 497, 539, 577, 602, 642, 656, 703, 708, 718, 757, 766, 827, 837, 839, 856, 868, 876, 920, 922, 946, 966, 983, 1014, 1033, 1058, 1094, 1111, 1121, 1126, 1181, 1199, 1224, 1227, 1282, 1300, 1313, 1323, 1340, 1354, 1393, 1436, 1468, 1475, 1531, 1575, 1612, 1642, 1668, 1748, 3048, 3119, 3157, 3180, 3185, 3194, 3208, 3214, 3215, 3225, 3257
Zero-point energy: 131.3 kcal/mol
Entropy at 298.15 K (vibrations below 60 cm^-1 counted as 60): 536.1 J/(mol K)
Rotational constants (GHz): 0.719, 0.149, 0.131

O=C(/C=C\c1ccc(Cl)cc1)Cc1cccs1, C14H11ClOS:

28
O=C(/C=C\c1ccc(Cl)cc1)Cc1cccs1
H 0.83 -1.93 3.13
H 0.65 -3.67 1.49
H -1.19 2.64 -3.08
C -0.89 -0.51 -1.54
H -0.67 0.27 3.53
S -1.79 0.95 -1.43
C -0.95 1.64 -2.75
O 0.65 -3.06 -1.09
C -0.17 0.65 2.65
C 0.45 -2.64 1.21
C 0.53 -0.22 1.81
H 1.76 -0.35 0.05
C 0.60 -1.66 2.11
C -0.26 2.01 2.35
H -0.81 2.68 2.99
H 1.60 2.05 -0.49
C -0.02 0.78 -3.26
H 0.67 -1.28 -2.81
C 1.18 0.30 0.69
C 0.01 -0.46 -2.57
Cl 0.27 4.18 0.84
H 0.61 1.02 -4.10
H -1.89 -2.31 -0.93
C 0.07 -2.46 -0.22
C 1.11 1.66 0.39
C -1.15 -1.60 -0.54
H -1.56 -1.18 0.37
C 0.38 2.50 1.22

Vibrational wavenumbers, cm⁻¹: 17, 35, 50, 56, 77, 136, 142, 181, 216, 256, 267, 304, 320, 362, 415, 443, 474, 482, 507, 559, 582, 616, 631, 641, 683, 708, 742, 751, 761, 772, 816, 841, 847, 861, 869, 904, 922, 960, 968, 983, 988, 1034, 1058, 1094, 1118, 1122, 1128, 1147, 1198, 1204, 1222, 1242, 1270, 1308, 1330, 1363, 1398, 1414, 1432, 1470, 1480, 1528, 1577, 1607, 1640, 1666, 1738, 3028, 3106, 3152, 3182, 3182, 3191, 3212, 3214, 3215, 3232, 3254
Zero-point energy: 131.4 kcal/mol
Entropy at 298.15 K (vibrations below 60 cm^-1 counted as 60): 521.6 J/(mol K)
Rotational constants (GHz): 0.524, 0.362, 0.247

O=C(/C=C/c1ccc(F)cc1)CBr, C10H8BrFO:

21
O=C(/C=C/c1ccc(F)cc1)CBr
Br 4.33 1.60 0.22
H 4.19 0.95 2.63
F -4.09 -0.39 -2.73
H -2.28 1.44 -2.68
C 3.43 1.25 1.91
H 1.32 1.31 0.23
C -1.00 0.59 -1.16
C -3.02 -0.42 -1.93
C 0.36 -0.55 0.61
C -2.11 0.62 -1.99
H 0.45 -1.46 1.21
H -1.58 -2.35 0.42
C -0.79 -0.48 -0.28
O 2.52 -0.88 2.40
H -3.58 -2.29 -1.06
H 2.95 2.18 2.20
C 2.42 0.13 1.74
C -1.73 -1.51 -0.25
C -2.85 -1.50 -1.07
H -0.29 1.40 -1.21
C 1.32 0.37 0.78

Vibrational wavenumbers, cm⁻¹: 20, 33, 65, 80, 97, 159, 202, 225, 299, 376, 405, 421, 452, 503, 523, 542, 634, 647, 710, 746, 791, 827, 838, 862, 871, 901, 943, 960, 978, 1015, 1032, 1094, 1115, 1178, 1213, 1225, 1234, 1275, 1313, 1323, 1342, 1361, 1448, 1464, 1552, 1634, 1654, 1668, 1745, 3100, 3156, 3186, 3188, 3192, 3199, 3219, 3219
Zero-point energy: 96.4 kcal/mol
Entropy at 298.15 K (vibrations below 60 cm^-1 counted as 60): 473.0 J/(mol K)
Rotational constants (GHz): 1.444, 0.189, 0.170

O=C(/C=C\c1ccc(F)cc1)CBr, C10H8BrFO:

21
O=C(/C=C\c1ccc(F)cc1)CBr
H 1.46 -1.57 -3.82
C 1.81 -0.62 -3.44
C 0.56 0.75 2.58
H 2.89 -0.55 -3.47
H 1.40 0.41 0.64
H -2.81 -0.30 1.02
F -0.55 1.07 4.62
H -2.71 0.34 3.42
O 2.14 -0.06 -1.17
C -0.71 0.00 0.65
C 0.50 0.39 1.24
C -0.60 0.73 3.33
H 1.49 1.05 3.04
C -0.91 -0.39 -0.74
C -1.82 0.35 2.80
C -1.86 -0.01 1.46
C -0.12 -0.53 -1.83
C 1.33 -0.36 -2.02
Br 1.10 0.74 -4.63
H -1.95 -0.62 -0.94
H -0.64 -0.83 -2.73

Vibrational wavenumbers, cm⁻¹: 11, 26, 57, 97, 135, 144, 204, 279, 318, 400, 409, 430, 448, 504, 522, 592, 648, 697, 714, 741, 759, 807, 833, 846, 870, 891, 940, 965, 1011, 1017, 1035, 1088, 1122, 1186, 1196, 1223, 1239, 1274, 1293, 1330, 1367, 1444, 1468, 1488, 1550, 1621, 1645, 1657, 1738, 3104, 3132, 3168, 3183, 3194, 3213, 3220, 3250
Zero-point energy: 96.8 kcal/mol
Entropy at 298.15 K (vibrations below 60 cm^-1 counted as 60): 465.5 J/(mol K)
Rotational constants (GHz): 1.971, 0.184, 0.177

O=C(/C=C/c1ccc(F)cc1)C[C@@H]1CO1, C12H11FO2:

26
O=C(/C=C/c1ccc(F)cc1)C[C@@H]1CO1
C 1.53 -2.42 -3.17
C -1.57 1.65 1.93
H 1.51 0.62 -1.74
H -0.86 -2.83 -0.84
C -0.22 1.99 2.50
H 2.67 -0.65 -3.55
H 0.29 -4.08 -2.64
H -2.34 2.07 2.57
O -2.50 -0.37 2.76
C 1.90 -1.11 -2.94
H -0.14 4.01 1.65
H -1.52 -1.72 0.88
F 2.15 -3.11 -4.14
C 0.25 -1.01 -1.16
C -1.24 -0.68 0.83
C 0.55 -3.05 -2.42
H -1.66 2.10 0.94
C 0.39 3.29 2.26
C 1.24 -0.41 -1.94
H -0.10 0.83 -0.08
H 1.08 3.70 2.99
O 0.86 2.13 1.57
H 0.06 1.45 3.40
C -1.83 0.15 1.89
C -0.09 -2.34 -1.42
C -0.39 -0.22 -0.11

Vibrational wavenumbers, cm⁻¹: 24, 39, 56, 65, 107, 133, 158, 201, 220, 309, 349, 374, 396, 420, 432, 470, 512, 548, 576, 644, 678, 729, 789, 801, 828, 834, 860, 869, 878, 901, 959, 961, 973, 979, 1015, 1032, 1097, 1111, 1115, 1161, 1172, 1179, 1207, 1233, 1272, 1279, 1287, 1303, 1318, 1326, 1340, 1368, 1446, 1448, 1470, 1534, 1552, 1634, 1654, 1680, 1716, 3061, 3114, 3119, 3142, 3174, 3182, 3186, 3198, 3211, 3218, 3219
Zero-point energy: 127.0 kcal/mol
Entropy at 298.15 K (vibrations below 60 cm^-1 counted as 60): 492.2 J/(mol K)
Rotational constants (GHz): 1.272, 0.257, 0.218

O=C(/C=C\c1ccc([N+](=O)[O-])cc1)CC1CCC1, C14H15NO3:

33
O=C(/C=C\c1ccc([N+](=O)[O-])cc1)CC1CCC1
C 0.72 -2.82 -0.15
H 2.32 -3.09 -1.54
C -0.07 2.00 -0.23
H -3.37 -0.21 -1.21
H 0.25 1.04 -0.63
C 1.98 -0.49 0.63
H -3.27 1.23 0.82
C 2.54 -1.30 -0.36
H 0.37 -0.30 2.05
H 3.47 -1.00 -0.82
H -1.87 3.12 0.12
C -2.43 0.28 -0.97
O -0.99 -4.36 -0.01
H 2.60 2.77 1.63
C -2.30 0.93 0.42
H -1.55 1.74 -2.47
C 1.91 -2.47 -0.77
C 0.55 2.20 1.14
C -1.58 2.13 -0.24
C 2.02 1.93 1.27
C -2.19 1.68 -1.59
H 3.72 0.73 1.12
C 0.15 -2.06 0.85
H 0.38 2.76 -0.88
H -1.61 -0.40 -1.18
C 2.64 0.77 1.02
C 0.79 -0.90 1.25
H -3.12 2.19 -1.80
N 0.04 -4.05 -0.58
H -0.77 -2.39 1.31
O 0.55 -4.69 -1.49
O -0.07 2.64 2.08
H -1.77 0.39 1.20

Vibrational wavenumbers, cm⁻¹: 21, 30, 42, 62, 72, 82, 122, 139, 171, 189, 232, 276, 293, 331, 341, 372, 421, 448, 468, 522, 538, 587, 603, 638, 661, 686, 719, 749, 770, 776, 807, 814, 855, 867, 872, 890, 898, 930, 937, 952, 972, 984, 992, 1002, 1035, 1060, 1074, 1116, 1124, 1134, 1155, 1179, 1196, 1200, 1218, 1243, 1257, 1261, 1267, 1282, 1295, 1326, 1342, 1346, 1386, 1406, 1420, 1440, 1449, 1482, 1490, 1515, 1533, 1584, 1643, 1649, 1672, 1747, 3014, 3058, 3062, 3070, 3073, 3101, 3112, 3122, 3133, 3155, 3178, 3192, 3196, 3234, 3236
Zero-point energy: 166.7 kcal/mol
Entropy at 298.15 K (vibrations below 60 cm^-1 counted as 60): 543.7 J/(mol K)
Rotational constants (GHz): 0.607, 0.292, 0.226